## Tautomers (computed, gas phase, 298.15 K, ±1.4 kJ/mol)

| tautomer A | tautomer B | ΔH (A to B) (kJ/mol) | ΔG (A to B) (kJ/mol) |
| --- | --- | --- | --- |
| N=C(O)CCCO | NC(=O)CCCO | -53 | -55 |
| NC(O)=CCCO | NC(=O)CCCO | -95 | -95 |
| C=CCOC(O)=NC | C=CCOC(=O)NC | -81 | -81 |
| O=C1CSC(Br)=N1 | Oc1csc(Br)n1 | 3 | 5 |